**Enthalpies of isomers, calculated (isolated molecules, 298.15 K, machine-learned potential, ±1.1 kJ/mol)**

C7H11BO2S

| isomer | ΔH relative to the lowest isomer listed (kJ/mol) |
| --- | --- |
| CS[C@H]1C=C[C@H](B(O)O)C=C1 | 5 |
| CS[C@H]1C=C[C@@H](B(O)O)C=C1 | 0 |

C8H14OS

| isomer | ΔH relative to the lowest isomer listed (kJ/mol) |
| --- | --- |
| C=CC[C@@H]1CC[C@@H]1[S@@](C)=O | 9 |
| C=CC[C@@H]1CC[C@@H]1[S@](C)=O | 7 |
| C=CC[C@@H]1CC[C@H]1[S@](C)=O | 4 |
| C=CC[C@@H]1CC[C@H]1[S@@](C)=O | 0 |

C17H21N5O2

| isomer | ΔH relative to the lowest isomer listed (kJ/mol) |
| --- | --- |
| O=C(Nc1ccc(/N=C/c2c[nH]cn2)o1)NC1C[C@@H]2CCC[C@H]2C1 | 35 |
| O=C(Nc1ccc(/N=C/c2c[nH]cn2)o1)N[C@H]1C[C@H]2CCC[C@H]2C1 | 0 |
| O=C(Nc1ccc(/N=C/c2c[nH]cn2)o1)N[C@@H]1C[C@H]2CCC[C@H]2C1 | 0 |

C20H25N3

| isomer | ΔH relative to the lowest isomer listed (kJ/mol) |
| --- | --- |
| C(=C/[C@@H]1CN[C@H]2CCCCN[C@H]2C1)/c1cccc2cnccc12 | 16 |
| C(=C/[C@@H]1CN[C@@H]2CCCCN[C@H]2C1)/c1cccc2cnccc12 | 12 |
| C(=C/[C@@H]1CN[C@@H]2CCCCN[C@@H]2C1)/c1cccc2cnccc12 | 3 |
| C(=C/[C@@H]1CN[C@H]2CCCCN[C@@H]2C1)/c1cccc2cnccc12 | 0 |

C9H9F3N6O3S

| isomer | ΔH relative to the lowest isomer listed (kJ/mol) |
| --- | --- |
| OCc1n[nH]c(/C(=C/c2nnsn2)C[C@@H](O)OC(F)(F)F)n1 | 5 |
| OCc1n[nH]c(/C(=C\c2nnsn2)C[C@@H](O)OC(F)(F)F)n1 | 0 |

C7H11NO2S

| isomer | ΔH relative to the lowest isomer listed (kJ/mol) |
| --- | --- |
| CSCC(=O)/C=C/CC(N)=O | 4 |
| CSCC(=O)/C=C\CC(N)=O | 0 |